**Proton affinities, computed (isolated molecules, 298.15 K, from a machine-learned potential, ±0.5 kcal/mol)**

FCc1cnncn1:

ion formed: atom | proton affinity (kcal/mol)
- FCc1cn[nH+]cn1: N | 208.4
- FCc1c[nH+]ncn1: N | 205.8
- FCc1cnnc[nH+]1: N | 198.7

FCc1nc(F)ns1:

- FCc1[nH+]c(F)ns1: N | 195.4
- FCc1nc(F)[nH+]s1: N | 194.4

Fc1cc(C(F)(F)F)sn1:

- Fc1cc(C(F)(F)F)s[nH+]1: N | 191.8

Fc1cc2ncc(CNC3CCCCC3)nc2cn1:

- Fc1cc2ncc(C[NH2+]C3CCCCC3)nc2cn1: N | 228.9
- Fc1cc2ncc(CNC3CCCCC3)nc2c[nH+]1: N | 215.6
- Fc1cc2[nH+]cc(CNC3CCCCC3)nc2cn1: N | 214.4

Fc1ccc(OC(F)(F)F)nn1:

- Fc1ccc(OC(F)(F)F)[nH+]n1: N | 204.5
- Fc1ccc(OC(F)(F)F)n[nH+]1: N | 203.8
- Fc1ccc([OH+]C(F)(F)F)nn1: O | 155.7

Fc1cccc(CNc2nc3c(c4occc24)CCCC3)c1:

- Fc1cccc(CNc2[nH+]c3c(c4occc24)CCCC3)c1: N | 241.7
- Fc1cccc(C[NH2+]c2nc3c(c4occc24)CCCC3)c1: N | 223.1